## Geometry of O=C1OC[C@@H](OC(F)(F)F)[C@H]1O, C5H5F3O4, calculated (gas phase, Å, at the energy minimum)

Rotational constants (GHz): 1.758, 0.619, 0.555

17
C5H5F3O4
C -0.657 1.449 -1.703
F -1.919 1.087 -1.945
H -1.514 0.388 0.318
C 1.334 -1.245 0.829
H 0.394 -2.700 -0.739
O 1.588 -0.047 1.391
O 2.151 -2.097 0.644
O -0.407 -2.185 -0.585
H -0.093 0.783 2.276
H 0.728 1.787 1.052
F -0.720 2.590 -0.998
C -0.458 0.148 0.230
H -0.673 -1.619 1.373
F -0.062 1.699 -2.850
C 0.411 0.784 1.310
C -0.137 -1.320 0.462
O 0.036 0.497 -1.065